## Computed geometry (isolated molecules, Å, at the energy minimum)

26
C8H15NOS
H -0.5039 -2.6771 -1.0510
N 1.0157 0.2695 1.3627
H 0.0679 2.6896 1.1120
H -1.2588 -0.8577 0.2968
H -2.4224 1.1355 0.2983
C -1.4957 1.6631 0.0494
H -1.2572 0.7455 -1.8761
S 0.8165 -1.5521 -2.6961
C -0.7498 2.0017 1.3348
H -1.7933 2.5945 -0.4359
H -1.4595 -1.5878 -2.0570
H -0.9149 0.0504 2.2641
C -0.7026 0.8100 -0.9375
C -0.5299 -1.6806 -1.4977
H 1.7498 0.0061 1.9998
C 0.8548 -0.7356 0.3563
H 0.9059 -1.7625 0.7619
H 2.0808 -2.5863 -0.9460
H 0.2128 1.1438 3.0355
H 0.2531 1.2809 -1.1714
H -1.4336 2.5155 2.0153
C -0.1443 0.8061 2.0629
C 2.1120 -1.6069 -1.4362
O 1.9912 -0.5785 -0.4942
C -0.4603 -0.6068 -0.4101
H 3.0655 -1.4802 -1.9405
SMILES: C1CC[C@H]2CSCO[C@H]2NC1

26
C8H15NOS
H 1.3680 1.5000 1.8807
H -0.2769 -2.9758 -0.4710
H 1.3211 -1.3470 -1.4723
H -2.2569 -1.0685 0.8391
H 2.3803 2.4944 -0.3909
H -0.7935 -1.7159 -2.5837
O 0.8209 1.6365 -1.4164
S 0.3843 3.3122 0.6440
H -0.3048 1.8232 2.3356
C 0.8481 0.4427 -0.6216
H 1.8703 0.3330 -0.2311
H -1.4586 -0.4147 -1.6321
H 0.7462 -1.2508 1.3491
H 1.4343 3.5562 -1.4653
H -1.0829 0.8653 0.1894
C 0.3709 1.7172 1.4875
C -0.0999 0.5847 0.5753
C -0.2144 -0.7256 1.3609
C -1.0887 -2.2435 -0.5248
N 0.5931 -0.6546 -1.4892
C -1.3257 -1.6425 0.8546
H -1.4755 -2.4529 1.5704
H -0.4194 -0.4873 2.4073
H -1.9825 -2.7930 -0.8304
C 1.3753 2.7359 -0.7558
C -0.7332 -1.2290 -1.6093
SMILES: C1CC[C@H]2CSCO[C@@H]2NC1